## Calculated conformers (isolated molecules, atoms numbered as in the SMILES, hydrogens last, from a machine-learned potential, ±0.1 kcal/mol)

### O=C(Nc1ccc[nH]1)N[C@@H]1COCC[C@@H]2CCCC[C@@H]21

conformer: shape | energy above the lowest (kcal/mol)
1: O1-C2-N3-C4 -1°; C2-N3-C4-C5 -178°; O1-C2-N9-C10 -9°; C2-N9-C10-C11 -82°; C14 on C15 axial; C10 on C20 equatorial; hydrogen bond N8-H···O1 2.02 Å | 0.00
2: O1-C2-N3-C4 2°; C2-N3-C4-C5 179°; O1-C2-N9-C10 161°; C2-N9-C10-C11 -72°; C14 on C15 axial; C10 on C20 equatorial; hydrogen bond N8-H···O1 2.01 Å | 1.60
3: O1-C2-N3-C4 4°; C2-N3-C4-C5 176°; O1-C2-N9-C10 10°; C2-N9-C10-C11 -155°; C14 on C15 axial; C10 on C20 equatorial; hydrogen bond N8-H···O1 2.01 Å | 2.07
4: O1-C2-N3-C4 -1°; C2-N3-C4-C5 -179°; O1-C2-N9-C10 -8°; C2-N9-C10-C11 -68°; C14 on C15 equatorial; C10 on C20 axial; hydrogen bond N8-H···O1 2.02 Å | 4.45

### O=C(Nc1ccc[nH]1)N[C@@H]1COCC[C@H]2CCCC[C@H]21

1: O1-C2-N3-C4 4°; C2-N3-C4-C5 176°; O1-C2-N9-C10 9°; C2-N9-C10-C11 -162°; C14 on C15 axial; C10 on C20 equatorial; hydrogen bond N8-H···O1 2.01 Å | 0.00
2: O1-C2-N3-C4 3°; C2-N3-C4-C5 178°; O1-C2-N9-C10 12°; C2-N9-C10-C11 -149°; C14 on C15 axial; C10 on C20 equatorial; hydrogen bond N8-H···O1 2.02 Å | 4.48
3: O1-C2-N3-C4 5°; C2-N3-C4-C5 176°; O1-C2-N9-C10 9°; C2-N9-C10-C11 -162°; hydrogen bond N8-H···O1 2.01 Å | 5.50
4: O1-C2-N3-C4 -1°; C2-N3-C4-C5 -179°; O1-C2-N9-C10 -10°; C2-N9-C10-C11 -84°; C14 on C15 axial; C10 on C20 equatorial; hydrogen bond N8-H···O1 2.02 Å | 5.76

### C[C@@H]1COC(=O)[C@H]1Oc1ccccc1

1: C5-C7-O8-C9 -91°; C7-O8-C9-C10 -158° | 0.00
2: C5-C7-O8-C9 -87°; C7-O8-C9-C10 17° | 0.30
3: C5-C7-O8-C9 -171°; C7-O8-C9-C10 1° | 1.03

### CO[C@@H]1CC[C@@H](C(C)=O)C1=O

1: C1-O2-C3-C4 -173°; C5-C6-C7-C8 -166° | 0.00
2: C1-O2-C3-C4 -163°; C5-C6-C7-C8 -164° | 0.50
3: C1-O2-C3-C4 -72°; C5-C6-C7-C8 -164° | 2.03
4: C1-O2-C3-C4 -82°; C5-C6-C7-C8 -167° | 2.09

### CC(=O)[C@@H]1CCN(O)C1

1: C1-C2-C4-C5 -166°; C6-N7-O8-H18 -125° | 0.00
2: C1-C2-C4-C5 163°; C6-N7-O8-H18 123° | 0.88
3: C1-C2-C4-C5 -78°; C6-N7-O8-H18 124° | 1.11
4: C1-C2-C4-C5 -51°; C6-N7-O8-H18 136° | 1.25
5: C1-C2-C4-C5 -59°; C6-N7-O8-H18 -129° | 1.37

### C#CC[C@@H](/C=C/C(=C)C)OC=C

1: C2-C3-C4-C5 61°; C3-C4-C5-C6 112°; C5-C6-C7-C8 -180°; C3-C4-O10-C11 157°; C4-O10-C11-C12 7° | 0.00
2: C2-C3-C4-C5 72°; C3-C4-C5-C6 -113°; C5-C6-C7-C8 -180°; C3-C4-O10-C11 80°; C4-O10-C11-C12 0° | 0.54
3: C2-C3-C4-C5 61°; C3-C4-C5-C6 113°; C5-C6-C7-C8 -180°; C3-C4-O10-C11 161°; C4-O10-C11-C12 174° | 0.77
4: C2-C3-C4-C5 -60°; C3-C4-C5-C6 112°; C5-C6-C7-C8 -179°; C3-C4-O10-C11 157°; C4-O10-C11-C12 7° | 1.38
5: C2-C3-C4-C5 -59°; C3-C4-C5-C6 123°; C5-C6-C7-C8 180°; C3-C4-O10-C11 78°; C4-O10-C11-C12 1° | 1.88